# Computed reaction thermochemistry (isolated molecules, 298.15 K, machine-learned potential, ±0.6 kcal/mol)

reaction: reaction enthalpy (kcal/mol); Gibbs energy of reaction (kcal/mol)
CC(C)C(CBr)C(=O)O + C (methane) ⇌ CC(C)C (isobutane) + O=C(O)CCBr: 2.8; 0.8
CC(C)C(CBr)C(=O)O ⇌ CC(C)CCBr + O=C=O (carbon dioxide): -7.6; -18.2
CC(C)C(CBr)C(=O)O + N (ammonia) ⇌ CC(C)C(CN)C(=O)O + Br (hydrogen bromide): 3.6; 5.3
CC(C)C(CBr)C(=O)O + CN (methylamine) ⇌ CNC(=O)C(CBr)C(C)C + O (water): -8.3; -7.6
CC(C)CC(CCl)C(=O)O + C (methane) ⇌ CCC (propane) + CCC(CCl)C(=O)O: 4.5; 2.5
CC(C)CC(CCl)C(=O)O + ClCl (chlorine) ⇌ CC(C)C(Cl)C(CCl)C(=O)O + Cl (hydrogen chloride): -28.4; -27.0
CC(C)CC(CCl)C(=O)O + CO (methanol) ⇌ COC(=O)C(CCl)CC(C)C + O (water): -5.5; -4.2
CC(C)CC(CCl)C(=O)O ⇌ CC(C)CCCCl + O=C=O (carbon dioxide): -6.2; -16.7
CC(C)CCC(=O)O ⇌ CCC(C)C + O=C=O (carbon dioxide): -6.3; -17.0
CC(C)CCC(=O)O + C (methane) ⇌ CCC (propane) + CCCC(=O)O: 4.0; 2.1
CC(C)CCC(=O)O + ClCl (chlorine) ⇌ CC(CCl)CCC(=O)O + Cl (hydrogen chloride): -28.7; -28.2
CC(C)CCC(=O)O + CO (methanol) ⇌ COC(=O)CCC(C)C + O (water): -4.8; -3.5
CC(CC#N)C(=O)O + ClCl (chlorine) ⇌ CC(Cl)(CC#N)C(=O)O + Cl (hydrogen chloride): -26.1; -25.1
CC(CC#N)C(=O)O + C (methane) ⇌ C#N (hydrogen cyanide) + CCC(C)C(=O)O: 9.4; 9.1
CC(CC#N)C(=O)O + C (methane) ⇌ CCC#N + CCC(=O)O (propionic acid): 2.7; 0.4
CC(CC#N)C(=O)O + CO (methanol) ⇌ COC(=O)C(C)CC#N + O (water): -5.2; -4.1
CC(CC(=O)O)C(=O)O + CN (methylamine) ⇌ CNC(=O)C(C)CC(=O)O + O (water): -7.7; -6.6
CC(CC(=O)O)C(=O)O ⇌ CC(C)C(=O)O + O=C=O (carbon dioxide): -6.2; -16.9
CC(CC(=O)O)C(=O)O + CO (methanol) ⇌ COC(=O)CC(C)C(=O)O + O (water): -5.0; -3.7
CC(CC(=O)O)C(=O)O + C (methane) ⇌ CC(=O)O (acetic acid) + CC(C)C(=O)O: 2.9; 0.2
CC(CCl)C(=O)O + C (methane) ⇌ CCC(=O)O (propionic acid) + CCCl (chloroethane): 2.3; -0.1
CC(CCl)C(=O)O + CO (methanol) ⇌ COC(=O)C(C)CCl + O (water): -5.2; -3.9
CC(CCl)C(=O)O + ClCl (chlorine) ⇌ CC(Cl)(CCl)C(=O)O + Cl (hydrogen chloride): -27.7; -26.7
CC(CCl)C(=O)O ⇌ C=C(C)C(=O)O + Cl (hydrogen chloride): 11.6; 1.1